A relaxed molecule, computed positions (Å). Atoms in the order of the SMILES, hydrogens last

C=C[C@@H](Cl)OC/C=C\F

atom x y z
C1 2.596 1.503 -0.096
C2 2.200 0.332 0.393
C3 0.942 -0.326 -0.043
Cl4 1.375 -1.835 -0.983
O5 0.194 -0.653 1.067
C6 -1.140 -1.075 0.772
C7 -1.984 0.070 0.314
C8 -2.540 0.169 -0.885
F9 -2.394 -0.782 -1.819
H10 3.515 1.966 0.231
H11 2.012 2.025 -0.841
H12 2.775 -0.206 1.136
H13 0.385 0.280 -0.758
H14 -1.120 -1.874 0.030
H15 -1.515 -1.474 1.710
H16 -2.150 0.890 0.999
H17 -3.151 0.990 -1.227

Angles: C1–C2–C3 122°, C2–C3–Cl4 108°, C2–C3–O5 109°, Cl4–C3–O5 110°, C3–O5–C6 114°, O5–C6–C7 111°, C6–C7–C8 125°, C7–C8–F9 122°